# Computed reaction energies (isolated molecules, 298.15 K, machine-learned potential, ±2 kJ/mol)

reaction,type,reaction enthalpy (kJ/mol),ΔG (kJ/mol)
NC(Cl)C(=O)OCO + ClCl ⇌ NC(Cl)(Cl)C(=O)OCO + Cl,chlorination of a saturated carbon,-97.6,-94.4
NC(Cl)C(=O)OCO ⇌ NC(Cl)C(=O)OC=O + [H][H],loss of hydrogen from the alcohol,66.7,27.5
NC(Cl)C(=O)OCO + C ⇌ CC(N)Cl + O=COCO,exchange of groups with methane,17.9,10.1
NC(Cl)C(=O)OCO + O ⇌ NC(Cl)C(=O)O + OCO,hydrolysis of the C(=O)-O bond,15.9,10.8
NC(Cl)C(=O)OCO + ClCl ⇌ NC(Cl)C(=O)OC(O)Cl + Cl,chlorination of a saturated carbon,-117.6,-116.4
NC(Cl)C(=O)OCO + O ⇌ NC(O)C(=O)OCO + Cl,exchange of chlorine for hydroxyl,10.1,12.5
NC(Cl)C(=O)OCO + C ⇌ CC(=O)OCO + NCCl,exchange of groups with methane,2.5,-8.8